**Effects of one substituent, calculated (isolated molecules, 298.15 K, ±0.5 kcal/mol)**

Bond dissociation enthalpy:

substituent: molecule; product; bond dissociation enthalpy (kcal/mol)
methylthio: CSCCc1cccc(C#N)c1; CSCCc1c[c]cc(C#N)c1 + [H]; 113.3
phenyl: N#Cc1cccc(CCc2ccccc2)c1; N#Cc1c[c]cc(CCc2ccccc2)c1 + [H]; 113.2
carboxy: N#Cc1cccc(CCC(=O)O)c1; N#Cc1c[c]cc(CCC(=O)O)c1 + [H]; 113.3
H: CCc1cccc(C#N)c1; CCc1c[c]cc(C#N)c1 + [H]; 113.2
benzyl: N#Cc1cccc(CCCc2ccccc2)c1; N#Cc1c[c]cc(CCCc2ccccc2)c1 + [H]; 113.1
methyl: CCCc1cccc(C#N)c1; CCCc1c[c]cc(C#N)c1 + [H]; 113.2
cyano: N#CCCc1cccc(C#N)c1; N#CCCc1c[c]cc(C#N)c1 + [H]; 113.6
nitro: N#Cc1cccc(CC[N+](=O)[O-])c1; N#Cc1c[c]cc(CC[N+](=O)[O-])c1 + [H]; 113.6
methoxy: COCCc1cccc(C#N)c1; COCCc1c[c]cc(C#N)c1 + [H]; 113.1
mercapto: N#Cc1cccc(CCS)c1; N#Cc1c[c]cc(CCS)c1 + [H]; 113.3
acetoxy: CC(=O)OCCc1cccc(C#N)c1; CC(=O)OCCc1c[c]cc(C#N)c1 + [H]; 113.4
ethynyl: C#CCCc1cccc(C#N)c1; C#CCCc1c[c]cc(C#N)c1 + [H]; 113.3
amino: N#Cc1cccc(CCN)c1; N#Cc1c[c]cc(CCN)c1 + [H]; 113.2
dimethylamino: CN(C)CCc1cccc(C#N)c1; CN(C)CCc1c[c]cc(C#N)c1 + [H]; 113.2
aminomethyl: N#Cc1cccc(CCCN)c1; N#Cc1c[c]cc(CCCN)c1 + [H]; 113.1
fluoro: N#Cc1cccc(CCF)c1; N#Cc1c[c]cc(CCF)c1 + [H]; 113.3
acetyl: CC(=O)CCc1cccc(C#N)c1; CC(=O)CCc1c[c]cc(C#N)c1 + [H]; 113.2
chloro: N#Cc1cccc(CCCl)c1; N#Cc1c[c]cc(CCCl)c1 + [H]; 113.4
acetamido: CC(=O)NCCc1cccc(C#N)c1; CC(=O)NCCc1c[c]cc(C#N)c1 + [H]; 113.3
isopropyl: CC(C)CCc1cccc(C#N)c1; CC(C)CCc1c[c]cc(C#N)c1 + [H]; 113.2
bromo: N#Cc1cccc(CCBr)c1; N#Cc1c[c]cc(CCBr)c1 + [H]; 113.4
hydroxymethyl: N#Cc1cccc(CCCO)c1; N#Cc1c[c]cc(CCCO)c1 + [H]; 113.1
hydroxy: N#Cc1cccc(CCO)c1; N#Cc1c[c]cc(CCO)c1 + [H]; 113.3
carbamoyl: N#Cc1cccc(CCC(N)=O)c1; N#Cc1c[c]cc(CCC(N)=O)c1 + [H]; 113.2
tert-butyl: CC(C)(C)CCc1cccc(C#N)c1; CC(C)(C)CCc1c[c]cc(C#N)c1 + [H]; 113.2
methoxycarbonyl: COC(=O)CCc1cccc(C#N)c1; COC(=O)CCc1c[c]cc(C#N)c1 + [H]; 113.2
vinyl: C=CCCc1cccc(C#N)c1; C=CCCc1c[c]cc(C#N)c1 + [H]; 113.2
formyl: N#Cc1cccc(CCC=O)c1; N#Cc1c[c]cc(CCC=O)c1 + [H]; 113.2
cyclopropyl: N#Cc1cccc(CCC2CC2)c1; N#Cc1c[c]cc(CCC2CC2)c1 + [H]; 113.2
methylsulfonyl: CS(=O)(=O)CCc1cccc(C#N)c1; CS(=O)(=O)CCc1c[c]cc(C#N)c1 + [H]; 113.6
ethyl: CCCCc1cccc(C#N)c1; CCCCc1c[c]cc(C#N)c1 + [H]; 113.2
trifluoromethyl: N#Cc1cccc(CCC(F)(F)F)c1; N#Cc1c[c]cc(CCC(F)(F)F)c1 + [H]; 113.5

Proton affinity:

substituent: molecule; product; proton affinity (kcal/mol)
4-cyanophenyl: CC(=O)OC(C)Cc1ccc(C#N)cc1; CC(=[OH+])OC(C)Cc1ccc(C#N)cc1; 200.0
ethyl: CCCC(C)OC(C)=O; CCCC(C)OC(C)=[OH+]; 202.4
4-methylphenyl: CC(=O)OC(C)Cc1ccc(C)cc1; CC(=[OH+])OC(C)Cc1ccc(C)cc1; 209.3
2-oxopropyl: CC(=O)CCC(C)OC(C)=O; CC(=O)CCC(C)OC(C)=[OH+]; 208.3
phenyl: CC(=O)OC(C)Cc1ccccc1; CC(=[OH+])OC(C)Cc1ccccc1; 205.8
H: CC(=O)OC(C)C; CC(=[OH+])OC(C)C; 201.2
fluoromethyl: CC(=O)OC(C)CCF; CC(=[OH+])OC(C)CCF; 203.4
4-methoxyphenyl: COc1ccc(CC(C)OC(C)=O)cc1; COc1ccc(CC(C)OC(C)=[OH+])cc1; 207.4
chloro: CC(=O)OC(C)CCl; CC(=[OH+])OC(C)CCl; 199.2
propynyl: CC#CCC(C)OC(C)=O; CC#CCC(C)OC(C)=[OH+]; 207.2
2-hydroxyethyl: CC(=O)OC(C)CCCO; CC(=[OH+])OC(C)CCCO; 216.4
carboxy: CC(=O)OC(C)CC(=O)O; CC(=[OH+])OC(C)CC(=O)O; 204.5
trimethylsilyl: CC(=O)OC(C)C[Si](C)(C)C; CC(=[OH+])OC(C)C[Si](C)(C)C; 204.9
chloromethyl: CC(=O)OC(C)CCCl; CC(=[OH+])OC(C)CCCl; 203.2
cyanomethyl: CC(=O)OC(C)CCC#N; CC(=[OH+])OC(C)CCC#N; 201.7
cyano: CC(=O)OC(C)CC#N; CC(=[OH+])OC(C)CC#N; 196.5
methoxy: COCC(C)OC(C)=O; COCC(C)OC(C)=[OH+]; 205.1
hydroxy: CC(=O)OC(C)CO; CC(=[OH+])OC(C)CO; 209.6
silyl: CC(=O)OC(C)C[SiH3]; CC(=[OH+])OC(C)C[SiH3]; 201.6
trifluoromethoxy: CC(=O)OC(C)COC(F)(F)F; CC(=[OH+])OC(C)COC(F)(F)F; 200.0
methylthio: CSCC(C)OC(C)=O; CSCC(C)OC(C)=[OH+]; 202.9
2-thienyl: CC(=O)OC(C)Cc1cccs1; CC(=[OH+])OC(C)Cc1cccs1; 207.4
methoxymethyl: COCCC(C)OC(C)=O; COCCC(C)OC(C)=[OH+]; 206.6
4-pyridyl: CC(=O)OC(C)Cc1ccncc1; CC(=[OH+])OC(C)Cc1ccncc1; 201.9
4-(trifluoromethyl)phenyl: CC(=O)OC(C)Cc1ccc(C(F)(F)F)cc1; CC(=[OH+])OC(C)Cc1ccc(C(F)(F)F)cc1; 202.0
acetoxy: CC(=O)OCC(C)OC(C)=O; CC(=O)OCC(C)OC(C)=[OH+]; 210.8
phenoxy: CC(=O)OC(C)COc1ccccc1; CC(=[OH+])OC(C)COc1ccccc1; 211.0
fluoro: CC(=O)OC(C)CF; CC(=[OH+])OC(C)CF; 199.4
carboxymethyl: CC(=O)OC(C)CCC(=O)O; CC(=[OH+])OC(C)CCC(=O)O; 206.9
formyl: CC(=O)OC(C)CC=O; CC(=[OH+])OC(C)CC=O; 209.2
4-aminophenyl: CC(=O)OC(C)Cc1ccc(N)cc1; CC(=[OH+])OC(C)Cc1ccc(N)cc1; 211.6
bromo: CC(=O)OC(C)CBr; CC(=[OH+])OC(C)CBr; 199.2
acetyl: CC(=O)CC(C)OC(C)=O; CC(=O)CC(C)OC(C)=[OH+]; 214.2
4-nitrophenyl: CC(=O)OC(C)Cc1ccc([N+](=O)[O-])cc1; CC(=[OH+])OC(C)Cc1ccc([N+](=O)[O-])cc1; 199.3
benzyl: CC(=O)OC(C)CCc1ccccc1; CC(=[OH+])OC(C)CCc1ccccc1; 207.3
isopropyl: CC(=O)OC(C)CC(C)C; CC(=[OH+])OC(C)CC(C)C; 202.6
dihydroxyboryl: CC(=O)OC(C)CB(O)O; CC(=[OH+])OC(C)CB(O)O; 210.7
allyl: C=CCCC(C)OC(C)=O; C=CCCC(C)OC(C)=[OH+]; 203.9
methylsulfonyl: CC(=O)OC(C)CS(C)(=O)=O; CC(=[OH+])OC(C)CS(C)(=O)=O; 208.9
4-chlorophenyl: CC(=O)OC(C)Cc1ccc(Cl)cc1; CC(=[OH+])OC(C)Cc1ccc(Cl)cc1; 204.8

substituent: molecule; product; proton affinity (kcal/mol)
ethyl: CCc1ncc(F)cn1; CCc1ncc(F)c[nH+]1; 212.6
trifluoromethyl: Fc1cnc(C(F)(F)F)nc1; Fc1cnc(C(F)(F)F)[nH+]c1; 197.3
bromo: Fc1cnc(Br)nc1; Fc1cnc(Br)[nH+]c1; 202.6
vinyl: C=Cc1ncc(F)cn1; C=Cc1ncc(F)c[nH+]1; 211.9
fluoro: Fc1cnc(F)nc1; Fc1cnc(F)[nH+]c1; 196.6
benzyl: Fc1cnc(Cc2ccccc2)nc1; Fc1cnc(Cc2ccccc2)[nH+]c1; 218.0
isopropyl: CC(C)c1ncc(F)cn1; CC(C)c1ncc(F)c[nH+]1; 213.3
amino: Nc1ncc(F)cn1; Nc1ncc(F)c[nH+]1; 212.8
hydroxy: Oc1ncc(F)cn1; Oc1ncc(F)c[nH+]1; 208.2
methyl: Cc1ncc(F)cn1; Cc1ncc(F)c[nH+]1; 211.1
formyl: O=Cc1ncc(F)cn1; O=Cc1ncc(F)c[nH+]1; 206.2
methoxycarbonyl: COC(=O)c1ncc(F)cn1; COC(=O)c1ncc(F)c[nH+]1; 212.1
carboxy: O=C(O)c1ncc(F)cn1; O=C(O)c1ncc(F)c[nH+]1; 206.5
acetoxy: CC(=O)Oc1ncc(F)cn1; CC(=O)Oc1ncc(F)c[nH+]1; 211.9
H: Fc1cncnc1; Fc1cnc[nH+]c1; 205.3
mercapto: Fc1cnc(S)nc1; Fc1cnc(S)[nH+]c1; 206.9
phenyl: Fc1cnc(-c2ccccc2)nc1; Fc1cnc(-c2ccccc2)[nH+]c1; 214.0
hydroxymethyl: OCc1ncc(F)cn1; OCc1ncc(F)c[nH+]1; 214.4
carbamoyl: NC(=O)c1ncc(F)cn1; NC(=O)c1ncc(F)c[nH+]1; 213.7
methoxy: COc1ncc(F)cn1; COc1ncc(F)c[nH+]1; 213.4
acetamido: CC(=O)Nc1ncc(F)cn1; CC(=O)Nc1ncc(F)c[nH+]1; 221.4
cyano: N#Cc1ncc(F)cn1; N#Cc1ncc(F)c[nH+]1; 192.4
nitro: O=[N+]([O-])c1ncc(F)cn1; O=[N+]([O-])c1ncc(F)c[nH+]1; 194.4
acetyl: CC(=O)c1ncc(F)cn1; CC(=O)c1ncc(F)c[nH+]1; 212.1
dimethylamino: CN(C)c1ncc(F)cn1; CN(C)c1ncc(F)c[nH+]1; 220.6
methylsulfonyl: CS(=O)(=O)c1ncc(F)cn1; CS(=O)(=O)c1ncc(F)c[nH+]1; 204.0
aminomethyl: NCc1ncc(F)cn1; NCc1ncc(F)c[nH+]1; 220.7
methylthio: CSc1ncc(F)cn1; CSc1ncc(F)c[nH+]1; 212.2
ethynyl: C#Cc1ncc(F)cn1; C#Cc1ncc(F)c[nH+]1; 207.5
tert-butyl: CC(C)(C)c1ncc(F)cn1; CC(C)(C)c1ncc(F)c[nH+]1; 216.1
chloro: Fc1cnc(Cl)nc1; Fc1cnc(Cl)[nH+]c1; 201.4